Conformers (calculated, isolated molecules, atoms numbered as in the SMILES, hydrogens last, ±0.4 kJ/mol):

O/N=C/c1nnsc1/C=N/O:

conformer,shape,energy above the lowest (kJ/mol)
1,H12-O1-N2-C3 -180°; N2-C3-C4-N5 180°; S7-C8-C9-N10 0°; C9-N10-O11-H15 -180°,0.0
2,H12-O1-N2-C3 -180°; N2-C3-C4-N5 0°; S7-C8-C9-N10 0°; C9-N10-O11-H15 -180°,15.4
3,H12-O1-N2-C3 -180°; N2-C3-C4-N5 0°; S7-C8-C9-N10 -180°; C9-N10-O11-H15 -180°,20.1

O/N=C\c1nnsc1/C=N/O:

conformer,shape,energy above the lowest (kJ/mol)
1,H12-O1-N2-C3 -175°; N2-C3-C4-N5 138°; S7-C8-C9-N10 -5°; C9-N10-O11-H15 180°,0.0
2,H12-O1-N2-C3 0°; N2-C3-C4-N5 0°; S7-C8-C9-N10 1°; C9-N10-O11-H15 -179°; hydrogen bond O1-H···N5 1.81 Å,2.5
3,H12-O1-N2-C3 0°; N2-C3-C4-N5 0°; S7-C8-C9-N10 -179°; C9-N10-O11-H15 -180°; hydrogen bond O1-H···N5 1.80 Å,8.2
4,H12-O1-N2-C3 180°; N2-C3-C4-N5 -43°; S7-C8-C9-N10 -2°; C9-N10-O11-H15 -179°,13.3

O/N=C\c1snnc1/C=N/O:

conformer,shape,energy above the lowest (kJ/mol)
1,H12-O1-N2-C3 -180°; N2-C3-C4-S5 1°; N7-C8-C9-N10 -177°; C9-N10-O11-H15 -179°,0.0
2,H12-O1-N2-C3 -180°; N2-C3-C4-S5 0°; N7-C8-C9-N10 -1°; C9-N10-O11-H15 -180°,16.1
3,H12-O1-N2-C3 -180°; N2-C3-C4-S5 -118°; N7-C8-C9-N10 -164°; C9-N10-O11-H15 -179°,26.2

O=C(CC1CCC1)/N=C/B(O)O:

conformer,shape,energy above the lowest (kJ/mol)
1,O1-C2-C3-C4 -95°; C2-C3-C4-C5 171°; O1-C2-N8-C9 -51°; N8-C9-B10-O11 180°; C9-B10-O11-H23 180°,0.0
2,O1-C2-C3-C4 94°; C2-C3-C4-C5 176°; O1-C2-N8-C9 -60°; N8-C9-B10-O11 179°; C9-B10-O11-H23 180°,0.6
3,O1-C2-C3-C4 -87°; C2-C3-C4-C5 46°; O1-C2-N8-C9 -55°; N8-C9-B10-O11 179°; C9-B10-O11-H23 180°,6.6
4,O1-C2-C3-C4 -96°; C2-C3-C4-C5 65°; O1-C2-N8-C9 -48°; N8-C9-B10-O11 -178°; C9-B10-O11-H23 1°,10.7
5,O1-C2-C3-C4 -125°; C2-C3-C4-C5 180°; O1-C2-N8-C9 59°; N8-C9-B10-O11 -2°; C9-B10-O11-H23 179°,30.3

O=C(CC1CCC1)/N=C\B(O)O:

conformer,shape,energy above the lowest (kJ/mol)
1,O1-C2-C3-C4 89°; C2-C3-C4-C5 -170°; O1-C2-N8-C9 60°; N8-C9-B10-O11 152°; C9-B10-O11-H23 178°; hydrogen bond O12-H···O1 1.86 Å,0.0
2,O1-C2-C3-C4 -3°; C2-C3-C4-C5 -176°; O1-C2-N8-C9 -75°; N8-C9-B10-O11 -32°; C9-B10-O11-H23 177°,23.5
3,O1-C2-C3-C4 73°; C2-C3-C4-C5 175°; O1-C2-N8-C9 75°; N8-C9-B10-O11 32°; C9-B10-O11-H23 -177°,26.3
4,O1-C2-C3-C4 -12°; C2-C3-C4-C5 -171°; O1-C2-N8-C9 35°; N8-C9-B10-O11 -118°; C9-B10-O11-H23 -179°,26.5
5,O1-C2-C3-C4 -90°; C2-C3-C4-C5 -176°; O1-C2-N8-C9 46°; N8-C9-B10-O11 -126°; C9-B10-O11-H23 180°,31.0

O=CCCO[C@@]12CCCC[C@@H]1CCCC2:

conformer,shape,energy above the lowest (kJ/mol)
1,O1-C2-C3-C4 -7°; C2-C3-C4-O5 -104°; C3-C4-O5-C6 88°; C4-O5-C6-C7 -81°; O5 on C6 equatorial; C15 on C6 axial; C12 on C11 equatorial; O5 on C6 axial; C7 on C6 equatorial; C10 on C11 axial,0.0
2,O1-C2-C3-C4 -17°; C2-C3-C4-O5 -71°; C3-C4-O5-C6 -179°; C4-O5-C6-C7 74°,4.8
3,O1-C2-C3-C4 17°; C2-C3-C4-O5 74°; C3-C4-O5-C6 -161°; C4-O5-C6-C7 -177°,5.9
4,O1-C2-C3-C4 18°; C2-C3-C4-O5 72°; C3-C4-O5-C6 -176°; C4-O5-C6-C7 -57°,6.3
5,O1-C2-C3-C4 -142°; C2-C3-C4-O5 58°; C3-C4-O5-C6 175°; C4-O5-C6-C7 -62°,7.9